# Reaction enthalpies from bond strengths (computed, gas phase, 298.15 K, bond dissociation enthalpies in kcal/mol, ±0.5 kcal/mol)

CC(=O)COC(=O)C(O)Cc1ccccc1 + Br (hydrogen bromide) → CC(=O)Br + COC(=O)C(O)Cc1ccccc1; broken C-C in CC(=O)COC(=O)C(O)Cc1ccccc1 82.1, Br-H in Br (hydrogen bromide) 87.2; formed C-Br in CC(=O)Br 69.3, C-H in COC(=O)C(O)Cc1ccccc1 100.1; ΔH 169.3 - 169.4 = -0.1 kcal/mol

CC(=O)C(=O)CS + ClCl (chlorine) → CC(=O)C(=O)Cl + SCCl; broken C-C in CC(=O)C(=O)CS 77.0, Cl-Cl in ClCl (chlorine) 57.8; formed C-Cl in CC(=O)C(=O)Cl 80.3, C-Cl in SCCl 76.0; ΔH 134.8 - 156.3 = -21.5 kcal/mol

CC(=O)Oc1cccc(NCN)c1 + S (hydrogen sulfide) → CC(=O)Oc1cccc(S)c1 + NCN; broken C-N in CC(=O)Oc1cccc(NCN)c1 101.6, S-H in S (hydrogen sulfide) 90.9; formed C-S in CC(=O)Oc1cccc(S)c1 87.7, N-H in NCN 99.8; ΔH 192.5 - 187.5 = 5.0 kcal/mol

ClN1CCOCC1 + N (ammonia) → NC1CN(Cl)CCO1 + [H][H] (hydrogen); broken C-H in ClN1CCOCC1 97.3, N-H in N (ammonia) 107.2; formed C-N in NC1CN(Cl)CCO1 91.0, H-H in [H][H] (hydrogen) 104.1; ΔH 204.5 - 195.1 = 9.4 kcal/mol